# Vibrations, calculated (gas phase, harmonic)

## C/C=C\C=C\Cl, C5H7Cl

Harmonic vibrations (cm^-1): 104, 129, 133, 186, 317, 393, 437, 596, 727, 828, 852, 942, 948, 1003, 1045, 1060, 1163, 1241, 1282, 1321, 1414, 1445, 1490, 1498, 1629, 1700, 3039, 3095, 3137, 3152, 3171, 3196, 3210
Zero-point energy: 65.6 kcal/mol
Entropy at 298.15 K (vibrations below 60 cm^-1 counted as 60): 351.9 J/(mol K)
Rotational constants (GHz): 10.418, 1.015, 0.930

## CC(=O)N[C@H]1C[C@@H]1CNS(=O)(=O)c1ccccc1, C12H16N2O3S

Harmonic vibrations (cm^-1): 22, 35, 40, 54, 61, 81, 108, 111, 142, 185, 196, 222, 290, 316, 331, 353, 367, 397, 408, 412, 425, 473, 500, 526, 567, 591, 622, 630, 662, 694, 704, 749, 768, 809, 844, 864, 868, 919, 944, 948, 997, 1003, 1011, 1015, 1023, 1046, 1056, 1061, 1065, 1098, 1111, 1113, 1120, 1124, 1174, 1180, 1197, 1207, 1214, 1254, 1278, 1285, 1323, 1335, 1348, 1384, 1401, 1406, 1447, 1478, 1480, 1490, 1494, 1510, 1513, 1517, 1537, 1630, 1637, 1731, 3045, 3059, 3111, 3140, 3144, 3147, 3149, 3172, 3182, 3192, 3203, 3212, 3214, 3238, 3446, 3650
Zero-point energy: 172.7 kcal/mol
Entropy at 298.15 K (vibrations below 60 cm^-1 counted as 60): 567.5 J/(mol K)
Rotational constants (GHz): 0.485, 0.335, 0.285

## CS(=O)(=O)CNc1ccc(/C=C/c2nnns2)[nH]1, C9H11N5O2S2

Harmonic vibrations (cm^-1): 26, 32, 38, 55, 68, 102, 130, 145, 176, 192, 214, 248, 268, 294, 304, 329, 351, 397, 444, 450, 493, 511, 580, 585, 609, 618, 640, 658, 671, 697, 706, 714, 735, 773, 809, 834, 856, 858, 942, 943, 972, 988, 992, 1012, 1031, 1053, 1087, 1113, 1154, 1166, 1218, 1245, 1261, 1307, 1316, 1322, 1329, 1352, 1361, 1373, 1411, 1441, 1448, 1459, 1467, 1468, 1544, 1552, 1626, 1677, 3035, 3064, 3127, 3171, 3174, 3181, 3187, 3246, 3260, 3549, 3618
Zero-point energy: 132.7 kcal/mol
Entropy at 298.15 K (vibrations below 60 cm^-1 counted as 60): 561.0 J/(mol K)
Rotational constants (GHz): 0.582, 0.155, 0.126

## OB(O)c1cc(-c2ccco2)no1, C7H6BNO4

Harmonic vibrations (cm^-1): 40, 52, 78, 100, 161, 168, 277, 350, 398, 424, 493, 526, 573, 604, 606, 620, 646, 709, 725, 754, 835, 851, 889, 899, 905, 958, 980, 991, 1026, 1032, 1044, 1081, 1105, 1156, 1194, 1256, 1265, 1353, 1404, 1412, 1466, 1504, 1548, 1632, 1663, 3264, 3276, 3289, 3295, 3860, 3860
Zero-point energy: 83.8 kcal/mol
Entropy at 298.15 K (vibrations below 60 cm^-1 counted as 60): 437.6 J/(mol K)
Rotational constants (GHz): 2.703, 0.372, 0.327

## C=C/C=C(/[SiH3])C(=O)OC, C6H10O2Si

Harmonic vibrations (cm^-1): 28, 104, 138, 145, 158, 161, 167, 214, 314, 352, 362, 373, 438, 584, 630, 689, 694, 810, 817, 944, 948, 956, 964, 967, 970, 1014, 1046, 1060, 1186, 1204, 1226, 1249, 1312, 1362, 1452, 1477, 1495, 1508, 1616, 1670, 1770, 2243, 2263, 2263, 3066, 3126, 3144, 3148, 3181, 3226, 3247
Zero-point energy: 90.8 kcal/mol
Entropy at 298.15 K (vibrations below 60 cm^-1 counted as 60): 428.6 J/(mol K)
Rotational constants (GHz): 1.812, 0.955, 0.633

## C=C/C=C(\[SiH3])C(=O)OC, C6H10O2Si

Harmonic vibrations (cm^-1): 41, 105, 120, 138, 156, 166, 173, 223, 304, 331, 366, 371, 435, 594, 635, 699, 709, 780, 789, 935, 949, 952, 969, 971, 981, 996, 1030, 1081, 1186, 1216, 1226, 1272, 1325, 1340, 1453, 1476, 1496, 1508, 1615, 1672, 1775, 2257, 2266, 2268, 3066, 3132, 3149, 3150, 3180, 3193, 3248
Zero-point energy: 90.7 kcal/mol
Entropy at 298.15 K (vibrations below 60 cm^-1 counted as 60): 429.8 J/(mol K)
Rotational constants (GHz): 2.249, 0.817, 0.606